# Electron affinities of radicals (computed, gas phase, 298.15 K, ±0.5 kcal/mol)

{"radical": "N#C[CH]OC(=O)CC(=O)O", "anion": "N#C[CH-]OC(=O)CC(=O)O", "electron_affinity_kcal_per_mol": 54.2}
{"radical": "CC(=O)[CH]OC(=O)CC(=O)O", "anion": "CC(=O)[CH-]OC(=O)CC(=O)O", "electron_affinity_kcal_per_mol": 55.9}
{"radical": "[CH2]C(=O)COC(=O)CC(=O)O", "anion": "[CH2-]C(=O)COC(=O)CC(=O)O", "electron_affinity_kcal_per_mol": 61.8}
{"radical": "CC(C)OC(=O)[CH]C(=O)O", "anion": "CC(C)OC(=O)[CH-]C(=O)O", "electron_affinity_kcal_per_mol": 70.8}
{"radical": "CP(C)OC(=O)[CH]C(=O)O", "anion": "CP(C)OC(=O)[CH-]C(=O)O", "electron_affinity_kcal_per_mol": 75.1}
{"radical": "C=C(C)OC(=O)[CH]C(=O)O", "anion": "C=C(C)OC(=O)[CH-]C(=O)O", "electron_affinity_kcal_per_mol": 75.3}
{"radical": "CS(=O)OC(=O)[CH]C(=O)O", "anion": "CS(=O)OC(=O)[CH-]C(=O)O", "electron_affinity_kcal_per_mol": 75.7}
{"radical": "CSOC(=O)[CH]C(=O)O", "anion": "CSOC(=O)[CH-]C(=O)O", "electron_affinity_kcal_per_mol": 77.6}
{"radical": "C=COC(=O)[CH]C(=O)O", "anion": "C=COC(=O)[CH-]C(=O)O", "electron_affinity_kcal_per_mol": 78.1}
{"radical": "CC(=O)COC(=O)[CH]C(=O)O", "anion": "CC(=O)COC(=O)[CH-]C(=O)O", "electron_affinity_kcal_per_mol": 79.1}
{"radical": "N#CCOC(=O)[CH]C(=O)O", "anion": "N#CCOC(=O)[CH-]C(=O)O", "electron_affinity_kcal_per_mol": 83.2}
{"radical": "COC(=O)OC(=O)[CH]C(=O)O", "anion": "COC(=O)OC(=O)[CH-]C(=O)O", "electron_affinity_kcal_per_mol": 83.5}
{"radical": "C#COC(=O)[CH]C(=O)O", "anion": "C#COC(=O)[CH-]C(=O)O", "electron_affinity_kcal_per_mol": 85.1}
{"radical": "[C]#COC(=O)CC(=O)O", "anion": "[C-]#COC(=O)CC(=O)O", "electron_affinity_kcal_per_mol": 87.4}
{"radical": "CC(C)OC(=O)CC([O])=O", "anion": "CC(C)OC(=O)CC(=O)[O-]", "electron_affinity_kcal_per_mol": 87.5}
{"radical": "CP(C)OC(=O)CC([O])=O", "anion": "CP(C)OC(=O)CC(=O)[O-]", "electron_affinity_kcal_per_mol": 90.6}
{"radical": "C=COC(=O)CC([O])=O", "anion": "C=COC(=O)CC(=O)[O-]", "electron_affinity_kcal_per_mol": 90.6}
{"radical": "C=C(C)OC(=O)CC([O])=O", "anion": "C=C(C)OC(=O)CC(=O)[O-]", "electron_affinity_kcal_per_mol": 91.0}
{"radical": "CSOC(=O)CC([O])=O", "anion": "CSOC(=O)CC(=O)[O-]", "electron_affinity_kcal_per_mol": 92.8}
{"radical": "CC(=O)COC(=O)CC([O])=O", "anion": "CC(=O)COC(=O)CC(=O)[O-]", "electron_affinity_kcal_per_mol": 95.3}
{"radical": "C#COC(=O)CC([O])=O", "anion": "C#COC(=O)CC(=O)[O-]", "electron_affinity_kcal_per_mol": 95.6}
{"radical": "N#CCOC(=O)CC([O])=O", "anion": "N#CCOC(=O)CC(=O)[O-]", "electron_affinity_kcal_per_mol": 96.3}
{"radical": "COC(=O)OC(=O)CC([O])=O", "anion": "COC(=O)OC(=O)CC(=O)[O-]", "electron_affinity_kcal_per_mol": 96.8}
{"radical": "N#COC(=O)[CH]C(=O)O", "anion": "N#COC(=O)[CH-]C(=O)O", "electron_affinity_kcal_per_mol": 97.6}
{"radical": "CS(=O)OC(=O)CC([O])=O", "anion": "CS(=O)OC(=O)CC(=O)[O-]", "electron_affinity_kcal_per_mol": 98.6}
{"radical": "N#COC(=O)CC([O])=O", "anion": "N#COC(=O)CC(=O)[O-]", "electron_affinity_kcal_per_mol": 103.9}